## Acidities (calculated, isolated molecules, 298.15 K, ±0.6 kcal/mol)

### Fc1c[nH]c(COc2ccc3ccccc3c2)c1

ion formed	atom	deprotonation enthalpy (kcal/mol)
Fc1c[n-]c(COc2ccc3ccccc3c2)c1	N	345.1

### CCOCN(C)c1cncc2ncc3[nH]cnc3c12

ion formed	atom	deprotonation enthalpy (kcal/mol)
CCOCN(C)c1cncc2ncc3[n-]cnc3c12	N	323.8

### O=CC(=O)C=CC(O)F

ion formed	atom	deprotonation enthalpy (kcal/mol)
O=CC(=O)C=CC([O-])F	O	336.7

### O=C(CCl)Nc1cccc(C(F)(F)F)c1

ion formed	atom	deprotonation enthalpy (kcal/mol)
O=C(CCl)[N-]c1cccc(C(F)(F)F)c1	N	336.9
O=C([CH-]Cl)Nc1cccc(C(F)(F)F)c1	C	352.7

### C#CCC1C=C(CF)C1

ion formed	atom	deprotonation enthalpy (kcal/mol)
[C-]#CCC1C=C(CF)C1	C	376.8